Bond lengths and angles (calculated, gas phase, atoms numbered as in the SMILES, hydrogens last):

C=C[C@H](N/C=C/C(N)=O)C(F)(F)F

bond: length (Å)
C1=C2: 1.330
C2-C3: 1.507
C3-N4: 1.430
N4-C5: 1.363
C5=C6: 1.344
C6-C7: 1.472
C7-N8: 1.369
C7=O9: 1.221
C3-C10: 1.527
C10-F11: 1.339
C10-F12: 1.336
C10-F13: 1.332
C1-H14: 1.081
C1-H15: 1.079
C2-H16: 1.082
C3-H17: 1.093
N4-H18: 1.003
C5-H19: 1.083
C6-H20: 1.080
N8-H21: 1.002
N8-H22: 1.004

angle: value (degrees)
C1-C2-C3: 124.1
C2-C3-N4: 112.7
C2-C3-C10: 110.0
N4-C3-C10: 110.9
C3-N4-C5: 124.9
N4-C5-C6: 128.3
C5-C6-C7: 117.5
C6-C7-N8: 114.8
C6-C7-O9: 123.9
N8-C7-O9: 121.3
C3-C10-F11: 110.9
C3-C10-F12: 111.5
C3-C10-F13: 111.4
F11-C10-F12: 107.6

C=C[C@H](N/C=C\C(N)=O)C(F)(F)F

bond: length (Å)
C1=C2: 1.329
C2-C3: 1.500
C3-N4: 1.436
N4-C5: 1.351
C5=C6: 1.356
C6-C7: 1.455
C7-N8: 1.365
C7=O9: 1.234
C3-C10: 1.529
C10-F11: 1.337
C10-F12: 1.335
C10-F13: 1.335
C1-H14: 1.082
C1-H15: 1.080
C2-H16: 1.083
C3-H17: 1.092
N4-H18: 1.016
C5-H19: 1.083
C6-H20: 1.078
N8-H21: 1.003
N8-H22: 1.002

angle: value (degrees)
C1-C2-C3: 123.3
C2-C3-N4: 110.7
C2-C3-C10: 110.5
N4-C3-C10: 110.6
C3-N4-C5: 123.1
N4-C5-C6: 125.1
C5-C6-C7: 121.3
C6-C7-N8: 116.2
C6-C7-O9: 123.4
N8-C7-O9: 120.4
C3-C10-F11: 111.0
C3-C10-F12: 111.7
C3-C10-F13: 111.1
F11-C10-F12: 107.6

C=C[C@H](N/C=C\C(N)=O)c1ccccc1

bond: length (Å)
C1=C2: 1.331
C2-C3: 1.508
C3-N4: 1.450
N4-C5: 1.351
C5=C6: 1.357
C6-C7: 1.455
C7-N8: 1.366
C7=O9: 1.233
C3-C10: 1.516
C10:C11: 1.394
C11:C12: 1.390
C12:C13: 1.391
C13:C14: 1.390
C14:C15: 1.391
C15:C10: 1.393
C1-H16: 1.081
C1-H17: 1.080
C2-H18: 1.084
C3-H19: 1.096
N4-H20: 1.015
C5-H21: 1.084
C6-H22: 1.079
N8-H23: 1.003
N8-H24: 1.001
C11-H25: 1.083
C12-H26: 1.081
C13-H27: 1.081
C14-H28: 1.081
C15-H29: 1.082

angle: value (degrees)
C1-C2-C3: 125.5
C2-C3-N4: 108.0
C2-C3-C10: 113.3
N4-C3-C10: 113.4
C3-N4-C5: 120.7
N4-C5-C6: 125.9
C5-C6-C7: 121.5
C6-C7-N8: 116.1
C6-C7-O9: 123.6
N8-C7-O9: 120.3
C3-C10-C11: 119.5
C3-C10-C15: 121.3
C11-C10-C15: 119.2
C10-C11-C12: 120.7

C=C[C@H](N/C=C\C)B(O)O

bond: length (Å)
C1=C2: 1.334
C2-C3: 1.500
C3-N4: 1.455
N4-C5: 1.391
C5=C6: 1.339
C6-C7: 1.499
C3-B8: 1.590
B8-O9: 1.359
B8-O10: 1.360
C1-H11: 1.083
C1-H12: 1.080
C2-H13: 1.085
C3-H14: 1.104
N4-H15: 1.008
C5-H16: 1.083
C6-H17: 1.080
C7-H18: 1.092
C7-H19: 1.092
C7-H20: 1.088
O9-H21: 0.961
O10-H22: 0.960

angle: value (degrees)
C1-C2-C3: 124.4
C2-C3-N4: 111.4
C2-C3-B8: 110.7
N4-C3-B8: 110.7
C3-N4-C5: 117.8
N4-C5-C6: 125.5
C5-C6-C7: 123.9
C3-B8-O9: 122.3
C3-B8-O10: 118.1
O9-B8-O10: 119.5

C=C[C@H](N/C=C\C)S(C)(=O)=O

bond: length (Å)
C1=C2: 1.330
C2-C3: 1.503
C3-N4: 1.430
N4-C5: 1.395
C5=C6: 1.338
C6-C7: 1.499
C3-S8: 1.829
S8-C9: 1.767
S8=O10: 1.436
S8=O11: 1.437
C1-H12: 1.080
C1-H13: 1.080
C2-H14: 1.082
C3-H15: 1.093
N4-H16: 1.011
C5-H17: 1.083
C6-H18: 1.081
C7-H19: 1.092
C7-H20: 1.088
C7-H21: 1.091
C9-H22: 1.086
C9-H23: 1.087
C9-H24: 1.088

angle: value (degrees)
C1-C2-C3: 123.2
C2-C3-N4: 114.0
C2-C3-S8: 106.7
N4-C3-S8: 110.6
C3-N4-C5: 119.7
N4-C5-C6: 125.4
C5-C6-C7: 124.6
C3-S8-C9: 104.2
C3-S8-O10: 108.5
C3-S8-O11: 106.7
C9-S8-O10: 108.2
C9-S8-O11: 107.9
O10-S8-O11: 120.3

C=C[C@H](N/C=C/C)[Si](C)(C)C

bond: length (Å)
C1=C2: 1.334
C2-C3: 1.501
C3-N4: 1.458
N4-C5: 1.397
C5=C6: 1.336
C6-C7: 1.496
C3-Si8: 1.903
Si8-C9: 1.869
Si8-C10: 1.864
Si8-C11: 1.868
C1-H12: 1.080
C1-H13: 1.081
C2-H14: 1.086
C3-H15: 1.097
N4-H16: 1.010
C5-H17: 1.085
C6-H18: 1.086
C7-H19: 1.091
C7-H20: 1.091
C7-H21: 1.089
C9-H22: 1.091
C9-H23: 1.091
C9-H24: 1.091
C10-H25: 1.091
C10-H26: 1.090
C10-H27: 1.091
C11-H28: 1.091
C11-H29: 1.090
C11-H30: 1.091

angle: value (degrees)
C1-C2-C3: 125.4
C2-C3-N4: 115.7
C2-C3-Si8: 111.8
N4-C3-Si8: 107.9
C3-N4-C5: 118.1
N4-C5-C6: 126.1
C5-C6-C7: 123.3
C3-Si8-C9: 107.8
C3-Si8-C10: 108.5
C3-Si8-C11: 109.3
C9-Si8-C10: 110.6
C9-Si8-C11: 110.0
C10-Si8-C11: 110.5